## Conformers of CSC[C@@](O)(C#N)CC#N (calculated, isolated molecules, atoms numbered as in the SMILES, hydrogens last, machine-learned potential, ±0.004 eV)

conformer: shape | energy above the lowest (eV)
1: C1-S2-C3-C4 -90°; S2-C3-C4-O5 -51°; C3-C4-O5-H16 48°; C3-C4-C8-C9 -57° | 0.000
2: C1-S2-C3-C4 -86°; S2-C3-C4-O5 -49°; C3-C4-O5-H16 43°; C3-C4-C8-C9 57° | 0.009
3: C1-S2-C3-C4 102°; S2-C3-C4-O5 -48°; C3-C4-O5-H16 51°; C3-C4-C8-C9 58° | 0.062
4: C1-S2-C3-C4 91°; S2-C3-C4-O5 178°; C3-C4-O5-H16 180°; C3-C4-C8-C9 172° | 0.070
5: C1-S2-C3-C4 101°; S2-C3-C4-O5 -50°; C3-C4-O5-H16 55°; C3-C4-C8-C9 -55° | 0.092